Reaction enthalpies from bond strengths (computed, isolated molecules, 298.15 K, bond dissociation enthalpies in kJ/mol, machine-learned potential, ±2 kJ/mol)

CCC(=O)OC(C)=O + S -> CCC(=O)OS + CC=O: ΔH 125.3 kJ/mol
  broken: O-C in CCC(=O)OC(C)=O 375.1, S-H in S 380.5
  formed: O-S in CCC(=O)OS 257.4, C-H in CC=O 372.9

C#CCC(=O)OC(C)C + CCl -> C#CCC(=O)OC + CC(C)Cl: ΔH 6.2 kJ/mol
  broken: O-C in C#CCC(=O)OC(C)C 381.1, C-Cl in CCl 349.7
  formed: O-C in C#CCC(=O)OC 367.8, C-Cl in CC(C)Cl 356.8

C=CCC(=O)OC(C)C + C -> CC(=O)OC(C)C + C=CC: ΔH 5.9 kJ/mol
  broken: C-C in C=CCC(=O)OC(C)C 324.9, C-H in C 438.0
  formed: C-C in CC(=O)OC(C)C 391.4, C-H in C=CC 365.6

CC(C)OC(=O)CC=O + O -> O=CCC(=O)O + CC(C)O: ΔH 20.9 kJ/mol
  broken: C-O in CC(C)OC(=O)CC=O 426.4, O-H in O 496.4
  formed: C-O in O=CCC(=O)O 457.5, O-H in CC(C)O 444.4

CC(C)OC(=O)CCl + ClCl -> CC(Cl)OC(=O)CCl + CCl: ΔH -78.6 kJ/mol
  broken: C-C in CC(C)OC(=O)CCl 377.4, Cl-Cl in ClCl 242.0
  formed: C-Cl in CC(Cl)OC(=O)CCl 348.3, C-Cl in CCl 349.7

CCC(=O)OC(C)C + N -> CC(C)OC(=O)CN + C: ΔH 27.5 kJ/mol
  broken: C-C in CCC(=O)OC(C)C 362.3, N-H in N 448.6
  formed: C-N in CC(C)OC(=O)CN 345.4, C-H in C 438.0

C#CCCC(=O)OC=C + S -> C#CCCC(=O)S + C=CO: ΔH 30.8 kJ/mol
  broken: C-O in C#CCCC(=O)OC=C 319.6, S-H in S 380.5
  formed: C-S in C#CCCC(=O)S 311.4, O-H in C=CO 357.9